## Computed enthalpies of homolysis (isolated molecules, 298.15 K, some bonds left out, ±2 kJ/mol)

### CSC(C)CC(F)(F)F

| bond | radicals formed | enthalpy of homolysis (kJ/mol) |
| --- | --- | --- |
| C-F | CSC(C)C[C](F)F + [F] (fluorine atom) | 530.3 |
| C-H | [CH2]C(CC(F)(F)F)SC + [H] (hydrogen atom) | 422.0 |
| C-H | CSC(C)[CH]C(F)(F)F + [H] (hydrogen atom) | 418.4 |
| C-C | [CH2]C(C)SC + F[C](F)F | 413.8 |
| C-H | [CH2]SC(C)CC(F)(F)F + [H] (hydrogen atom) | 391.1 |
| C-H | CS[C](C)CC(F)(F)F + [H] (hydrogen atom) | 382.3 |
| C-C | C[CH]SC + [CH2]C(F)(F)F | 352.0 |
| C-C | CS[CH]CC(F)(F)F + [CH3] (methyl radical) | 340.7 |
| C-S | [CH3] (methyl radical) + CC([S])CC(F)(F)F | 311.8 |
| C-S | C[S] + C[CH]CC(F)(F)F | 295.1 |

### C#CCc1cccc(C=C[SiH3])c1

| bond | radicals formed | enthalpy of homolysis (kJ/mol) |
| --- | --- | --- |
| C-H | [C]#CCc1cccc(C=C[SiH3])c1 + [H] (hydrogen atom) | 557.8 |
| C-C | C#CCc1c[c]ccc1 + [CH]=C[SiH3] | 475.3 |
| C-H | C#CCc1c[c]cc(C=C[SiH3])c1 + [H] (hydrogen atom) | 471.5 |
| C-H | C#CCc1cc[c]c(C=C[SiH3])c1 + [H] (hydrogen atom) | 470.7 |
| C-H | C#CCc1[c]ccc(C=C[SiH3])c1 + [H] (hydrogen atom) | 470.0 |
| C-H | C#CCc1[c]c(C=C[SiH3])ccc1 + [H] (hydrogen atom) | 467.2 |
| C-C | [C]#C + [CH2]c1cccc(C=C[SiH3])c1 | 466.9 |
| C-H | C#CCc1cccc(C=[C][SiH3])c1 + [H] (hydrogen atom) | 430.3 |
| C-H | C#CCc1cccc([C]=C[SiH3])c1 + [H] (hydrogen atom) | 422.4 |
| C-Si | [CH]=Cc1cccc(CC#C)c1 + [SiH3] | 410.2 |
| C-C | C#C[CH2] + [SiH3]C=Cc1c[c]ccc1 | 378.8 |
| Si-H | C#CCc1cccc(C=C[SiH2])c1 + [H] (hydrogen atom) | 374.5 |
| C-H | C#C[CH]c1cccc(C=C[SiH3])c1 + [H] (hydrogen atom) | 338.3 |

### Fc1ccc(Cc2cccc(C(F)F)c2)cc1

| bond | radicals formed | enthalpy of homolysis (kJ/mol) |
| --- | --- | --- |
| C-F | [F] (fluorine atom) + FC(F)c1cccc(Cc2cc[c]cc2)c1 | 529.7 |
| C-H | Fc1[c]cc(Cc2cccc(C(F)F)c2)cc1 + [H] (hydrogen atom) | 481.4 |
| C-H | Fc1ccc(Cc2cc[c]c(C(F)F)c2)cc1 + [H] (hydrogen atom) | 476.2 |
| C-H | Fc1ccc(Cc2[c]c(C(F)F)ccc2)cc1 + [H] (hydrogen atom) | 473.7 |
| C-H | Fc1ccc(Cc2[c]ccc(C(F)F)c2)cc1 + [H] (hydrogen atom) | 472.8 |
| C-H | Fc1ccc(Cc2c[c]cc(C(F)F)c2)cc1 + [H] (hydrogen atom) | 472.6 |
| C-H | Fc1c[c]c(Cc2cccc(C(F)F)c2)cc1 + [H] (hydrogen atom) | 472.3 |
| C-F | F[CH]c1cccc(Cc2ccc(F)cc2)c1 + [F] (fluorine atom) | 450.1 |
| C-C | Fc1ccc(Cc2c[c]ccc2)cc1 + F[CH]F | 442.7 |
| C-H | F[C](F)c1cccc(Cc2ccc(F)cc2)c1 + [H] (hydrogen atom) | 391.3 |
| C-C | Fc1cc[c]cc1 + [CH2]c1cccc(C(F)F)c1 | 382.6 |
| C-C | [CH2]c1ccc(F)cc1 + FC(F)c1c[c]ccc1 | 381.2 |
| C-H | Fc1ccc([CH]c2cccc(C(F)F)c2)cc1 + [H] (hydrogen atom) | 347.6 |

### O=C1CC(Cc2ccccc2)C(=O)N1

| bond | radicals formed | enthalpy of homolysis (kJ/mol) |
| --- | --- | --- |
| N-H | O=C1CC(Cc2ccccc2)C(=O)[N]1 + [H] (hydrogen atom) | 513.0 |
| C-H | O=C1CC(Cc2cc[c]cc2)C(=O)N1 + [H] (hydrogen atom) | 472.7 |
| C-H | O=C1CC(Cc2c[c]ccc2)C(=O)N1 + [H] (hydrogen atom) | 471.4 |
| C-H | O=C1CC(Cc2[c]cccc2)C(=O)N1 + [H] (hydrogen atom) | 468.9 |
| C-C | [CH2]C1CC(=O)NC1=O + [c]1ccccc1 (phenyl radical) | 436.7 |
| C-H | O=C1[CH]C(Cc2ccccc2)C(=O)N1 + [H] (hydrogen atom) | 397.9 |
| C-H | O=C1C[C](Cc2ccccc2)C(=O)N1 + [H] (hydrogen atom) | 380.7 |
| C-H | O=C1CC([CH]c2ccccc2)C(=O)N1 + [H] (hydrogen atom) | 376.8 |
| C-C | O=C1[CH]CC(=O)N1 + [CH2]c1ccccc1 (benzyl radical) | 306.6 |

### CC(=O)NC(=O)C=O

| bond | radicals formed | enthalpy of homolysis (kJ/mol) |
| --- | --- | --- |
| N-H | CC(=O)[N]C(=O)C=O + [H] (hydrogen atom) | 496.9 |
| C-N | C[C]=O (acetyl radical) + [NH]C(=O)C=O | 435.0 |
| C-N | CC([NH])=O + O=[C]C=O | 421.4 |
| C-H | [CH2]C(=O)NC(=O)C=O + [H] (hydrogen atom) | 408.8 |
| C-C | [CH3] (methyl radical) + O=[C]NC(=O)C=O | 384.4 |
| C-C | CC(=O)N[C]=O + [CH]=O (formyl radical) | 321.8 |

### Cc1ccc2ccc([N+](=O)[O-])cc2n1

| bond | radicals formed | enthalpy of homolysis (kJ/mol) |
| --- | --- | --- |
| C-H | Cc1ccc2ccc([N+](=O)[O-])[c]c2n1 + [H] (hydrogen atom) | 492.7 |
| C-H | Cc1ccc2c[c]c([N+](=O)[O-])cc2n1 + [H] (hydrogen atom) | 484.7 |
| C-H | Cc1ccc2[c]cc([N+](=O)[O-])cc2n1 + [H] (hydrogen atom) | 474.7 |
| C-H | Cc1[c]cc2ccc([N+](=O)[O-])cc2n1 + [H] (hydrogen atom) | 472.6 |
| C-H | Cc1c[c]c2ccc([N+](=O)[O-])cc2n1 + [H] (hydrogen atom) | 471.5 |
| C-C | [CH3] (methyl radical) + O=[N+]([O-])c1ccc2cc[c]nc2c1 | 418.8 |
| C-H | [CH2]c1ccc2ccc([N+](=O)[O-])cc2n1 + [H] (hydrogen atom) | 380.9 |
| C-N | Cc1ccc2cc[c]cc2n1 + O=[N+][O-] | 305.8 |

### c1[nH]nc2c1CCCN2

| bond | radicals formed | enthalpy of homolysis (kJ/mol) |
| --- | --- | --- |
| C-H | [c]1[nH]nc2c1CCCN2 + [H] (hydrogen atom) | 496.6 |
| C-H | [CH]1CNc2n[nH]cc2C1 + [H] (hydrogen atom) | 419.3 |
| C-H | [CH]1CCc2c[nH]nc2N1 + [H] (hydrogen atom) | 380.6 |
| N-H | C1=C2CCCNC2=N[N]1 + [H] (hydrogen atom) | 378.4 |
| N-H | c1[nH]nc2c1CCC[N]2 + [H] (hydrogen atom) | 367.6 |
| C-H | [CH]1CCNc2n[nH]cc21 + [H] (hydrogen atom) | 366.0 |